Reaction energies, calculated (isolated molecules, 298.15 K, machine-learned potential, ±3 kJ/mol)

| reaction | type | heat of reaction (kJ/mol) | Gibbs energy of reaction (kJ/mol) | log10 K |
| --- | --- | --- | --- | --- |
| CCC(CCOC(C)=O)SC + methane, C -> propane, CCC + CSCCCOC(C)=O | exchange of groups with methane | 17.3 | 10.8 | -1.9 |
| CCC(CCOC(C)=O)SC + methane, C -> ethane, CC + CCC(CCOC=O)SC | exchange of groups with methane | 44.6 | 43.7 | -7.7 |
| CCC(CCOC(C)=O)SC + water, O -> acetic acid, CC(=O)O + CCC(CCO)SC | hydrolysis of the C(=O)-O bond | 16.1 | 11.1 | -1.9 |
| CCC(CCOC(C)=O)SC + chlorine, ClCl -> CCC(SC)C(Cl)COC(C)=O + hydrogen chloride, Cl | chlorination of a saturated carbon | -123.2 | -118.7 | 20.8 |
| CCC(CCOC(C)=O)SC + chlorine, ClCl -> CSC(CCCl)CCOC(C)=O + hydrogen chloride, Cl | chlorination of a saturated carbon | -125.2 | -119.6 | 20.9 |
| CCC(CCOC(C)=O)SC + hydrogen peroxide, OO -> CCC(CCOC(C)=O)S(C)=O + water, O | oxidation of the sulfur atom with hydrogen peroxide | -217.6 | -208.6 | 36.5 |
| CCC(CCS(C)(=O)=O)CC(C)(C)C + methane, C -> CCCCC(C)(C)C + CCCS(C)(=O)=O | exchange of groups with methane | 8.5 | -7.1 | 1.3 |
| CCC(CCS(C)(=O)=O)CC(C)(C)C + chlorine, ClCl -> CCC(CC(C)(C)C)C(Cl)CS(C)(=O)=O + hydrogen chloride, Cl | chlorination of a saturated carbon | -127.4 | -122.7 | 21.5 |
| CCC(CCS(C)(=O)=O)CC(C)(C)C + methane, C -> isobutane, CC(C)C + CCC(CC)CCS(C)(=O)=O | exchange of groups with methane | 12.8 | 3.8 | -0.7 |
| CCC(CCS(C)(=O)=O)CC(C)(C)C + chlorine, ClCl -> CC(Cl)C(CCS(C)(=O)=O)CC(C)(C)C + hydrogen chloride, Cl | chlorination of a saturated carbon | -131.7 | -127.4 | 22.3 |
| CCC(CF)CCC(C)(C)C + methane, C -> isobutane, CC(C)C + CCCC(CC)CF | exchange of groups with methane | 19.0 | 10.0 | -1.8 |
| CCC(CF)CCC(C)(C)C + chlorine, ClCl -> CCC(Cl)(CF)CCC(C)(C)C + hydrogen chloride, Cl | chlorination of a saturated carbon | -139.6 | -133.8 | 23.4 |
| CCC(CF)CCC(C)(C)C + chlorine, ClCl -> CCC(CF)C(Cl)CC(C)(C)C + hydrogen chloride, Cl | chlorination of a saturated carbon | -125.4 | -120.7 | 21.2 |
| CCC(CF)CCC(C)(C)C + methane, C -> CCCC(C)(C)C + CCCCF | exchange of groups with methane | 12.8 | 1.1 | -0.2 |
| CCC(CN)CCO -> C=CC(CC)CN + water, O | loss of water | 39.4 | -11.6 | 2.0 |
| CCC(CN)CCO + chlorine, ClCl -> CC(Cl)C(CN)CCO + hydrogen chloride, Cl | chlorination of a saturated carbon | -125.0 | -120.5 | 21.1 |
| CCC(CN)CCO + chlorine, ClCl -> NCC(CCO)CCCl + hydrogen chloride, Cl | chlorination of a saturated carbon | -114.1 | -108.7 | 19.0 |
| CCC(CN)CCO -> CCC(CN)CC=O + hydrogen, [H][H] | loss of hydrogen from the alcohol | 75.7 | 37.0 | -6.5 |
| CCC(CN)CCO + methane, C -> propane, CCC + NCCCCO | exchange of groups with methane | 12.4 | 5.5 | -1.0 |